**Enthalpies of homolysis (calculated, gas phase, 298.15 K, some bonds left out, ±0.02 eV)**

CC(=O)c1cc2cccc(Cl)c2[nH]1:

| bond | radicals formed | enthalpy of homolysis (eV) |
| --- | --- | --- |
| C-H | CC(=O)c1[c]c2cccc(Cl)c2[nH]1 + hydrogen atom, [H] | 5.195 |
| C-H | CC(=O)c1cc2cc[c]c(Cl)c2[nH]1 + hydrogen atom, [H] | 4.974 |
| C-H | CC(=O)c1cc2[c]ccc(Cl)c2[nH]1 + hydrogen atom, [H] | 4.938 |
| C-H | CC(=O)c1cc2c[c]cc(Cl)c2[nH]1 + hydrogen atom, [H] | 4.916 |
| C-C | acetyl radical, C[C]=O + Clc1cccc2c[c][nH]c12 | 4.705 |
| C-Cl | CC(=O)c1cc2ccc[c]c2[nH]1 + chlorine atom, [Cl] | 4.268 |
| N-H | CC(=O)C1=Cc2cccc(Cl)c2[N]1 + hydrogen atom, [H] | 4.189 |
| C-H | [CH2]C(=O)c1cc2cccc(Cl)c2[nH]1 + hydrogen atom, [H] | 4.170 |
| C-C | methyl radical, [CH3] + O=[C]c1cc2cccc(Cl)c2[nH]1 | 3.814 |

COOC1CCCC(Cl)C1:

| bond | radicals formed | enthalpy of homolysis (eV) |
| --- | --- | --- |
| C-H | COOC1[CH]CCC(Cl)C1 + hydrogen atom, [H] | 4.350 |
| C-H | COOC1[CH]C(Cl)CCC1 + hydrogen atom, [H] | 4.329 |
| C-H | COOC1C[CH]CC(Cl)C1 + hydrogen atom, [H] | 4.316 |
| C-H | COOC1CC[CH]C(Cl)C1 + hydrogen atom, [H] | 4.276 |
| C-H | COOC1CCC[C](Cl)C1 + hydrogen atom, [H] | 4.184 |
| C-Cl | COOC1C[CH]CCC1 + chlorine atom, [Cl] | 3.722 |
| C-O | CO[O] + ClC1C[CH]CCC1 | 3.043 |
| C-O | methyl radical, [CH3] + [O]OC1CCCC(Cl)C1 | 2.900 |
| O-O | methoxy radical, C[O] + [O]C1CCCC(Cl)C1 | 1.722 |